Computed electron affinities of radicals (gas phase, 298.15 K, ±2 kJ/mol)

radical	anion	electron affinity (kJ/mol)
COC(=O)[C]1CC(CO)CO1	COC(=O)[C-]1CC(CO)CO1	124
N#C[CH]C=CF	N#C[CH-]C=CF	167
CCCCCCCC[O]	CCCCCCCC[O-]	178
COC(=O)C1CC(C[O])CO1	COC(=O)C1CC(C[O-])CO1	214